Conformers (calculated, isolated molecules, atoms numbered as in the SMILES, hydrogens last, from a machine-learned potential, ±0.004 eV)

CN1C[C@H](F)CC1=O

conformer,shape,relative energy (eV)
1,differs in other angles,0.000
2,differs in other angles,0.043

CP(C)/C=C/[C@H]1C[C@H]1CCl

conformer,shape,relative energy (eV)
1,C1-P2-C4-C5 -141°; C4-C5-C6-C7 8°; C7-C8-C9-Cl10 151°,0.000
2,C1-P2-C4-C5 18°; C4-C5-C6-C7 15°; C7-C8-C9-Cl10 150°,0.004
3,C1-P2-C4-C5 -17°; C4-C5-C6-C7 20°; C7-C8-C9-Cl10 152°,0.012
4,C1-P2-C4-C5 -137°; C4-C5-C6-C7 12°; C7-C8-C9-Cl10 -80°,0.027
5,C1-P2-C4-C5 135°; C4-C5-C6-C7 -121°; C7-C8-C9-Cl10 165°,0.071

CP(C)/C=C\[C@H]1C[C@H]1CCl

conformer,shape,relative energy (eV)
1,C1-P2-C4-C5 -154°; C4-C5-C6-C7 163°; C7-C8-C9-Cl10 152°,0.000
2,C1-P2-C4-C5 -150°; C4-C5-C6-C7 162°; C7-C8-C9-Cl10 151°,0.000
3,C1-P2-C4-C5 177°; C4-C5-C6-C7 168°; C7-C8-C9-Cl10 -85°,0.033
4,C1-P2-C4-C5 162°; C4-C5-C6-C7 41°; C7-C8-C9-Cl10 155°,0.045

CC(C)NC(=O)Nc1cccs1

conformer,shape,relative energy (eV)
1,C1-C2-N4-C5 -75°; C2-N4-C5-O6 -7°; N4-C5-N7-C8 -14°; C5-N7-C8-C9 86°,0.000
2,C1-C2-N4-C5 -74°; C2-N4-C5-O6 -6°; N4-C5-N7-C8 16°; C5-N7-C8-C9 -91°,0.001
3,C1-C2-N4-C5 -73°; C2-N4-C5-O6 -11°; N4-C5-N7-C8 177°; C5-N7-C8-C9 -178°,0.046
4,C1-C2-N4-C5 -164°; C2-N4-C5-O6 10°; N4-C5-N7-C8 -176°; C5-N7-C8-C9 -9°,0.092
5,C1-C2-N4-C5 -65°; C2-N4-C5-O6 161°; N4-C5-N7-C8 -179°; C5-N7-C8-C9 -179°,0.099

O=[N+]([O-])c1ccc(C(O)(O)CC(F)(F)F)cc1

conformer,shape,relative energy (eV)
1,O1-N2-C4-C5 1°; C6-C7-C8-O9 -145°; C7-C8-O9-H20 63°; C7-C8-O10-H21 176°; C7-C8-C11-C12 174°,0.000
2,O1-N2-C4-C5 -179°; C6-C7-C8-O9 -163°; C7-C8-O9-H20 -175°; C7-C8-O10-H21 -55°; C7-C8-C11-C12 76°,0.032
3,O1-N2-C4-C5 1°; C6-C7-C8-O9 -33°; C7-C8-O9-H20 -175°; C7-C8-O10-H21 54°; C7-C8-C11-C12 52°,0.068
4,O1-N2-C4-C5 0°; C6-C7-C8-O9 -151°; C7-C8-O9-H20 -167°; C7-C8-O10-H21 168°; C7-C8-C11-C12 180°,0.098

NCc1ccc(NO)c(CN)c1

conformer,shape,relative energy (eV)
1,H13-N1-C2-C3 64°; N1-C2-C3-C4 -134°; C5-C6-N7-O8 -20°; C6-N7-O8-H20 121°; C6-C9-C10-N11 -60°; hydrogen bond N7-H···N11 2.12 Å,0.000
2,H13-N1-C2-C3 -57°; N1-C2-C3-C4 -85°; C5-C6-N7-O8 -20°; C6-N7-O8-H20 122°; C6-C9-C10-N11 -59°; hydrogen bond N7-H···N11 2.12 Å,0.004
3,H13-N1-C2-C3 64°; N1-C2-C3-C4 -137°; C5-C6-N7-O8 -101°; C6-N7-O8-H20 -78°; C6-C9-C10-N11 -70°; hydrogen bond O8-H···N11 1.88 Å,0.053
4,H13-N1-C2-C3 176°; N1-C2-C3-C4 -41°; C5-C6-N7-O8 -101°; C6-N7-O8-H20 -78°; C6-C9-C10-N11 -71°; hydrogen bond O8-H···N11 1.89 Å,0.062
5,H13-N1-C2-C3 -57°; N1-C2-C3-C4 93°; C5-C6-N7-O8 100°; C6-N7-O8-H20 77°; C6-C9-C10-N11 70°; hydrogen bond O8-H···N11 1.88 Å,0.063